**Calculated electron affinities of radicals (gas phase, 298.15 K, from a machine-learned potential, ±0.6 kcal/mol)**

{"radical": "CN(C)C(CN)[N]C(=O)c1ccccc1", "anion": "CN(C)C(CN)[N-]C(=O)c1ccccc1", "electron_affinity_kcal_per_mol": 72.9}